**(AlP)8 clusters (from a machine-learned potential, ±0.05 eV), calculated**

isomer  shape    neighbours per atom  relative energy (eV)
A       compact  3.0                  0.0
B       compact  2.9                  0.9
C       compact  2.9                  1.1
D       compact  2.9                  1.2
E       compact  3.0                  1.2
F       compact  3.0                  1.3
G       compact  2.9                  1.3

Isomer A (Å):
Al -0.559 -0.016 1.985
P -0.370 -0.722 4.178
Al -0.523 1.272 5.273
P 0.599 1.723 7.248
P -1.217 1.890 0.879
Al -0.315 3.203 2.559
P -1.254 3.410 4.626
Al 0.641 3.660 5.926
P 1.545 -0.558 1.101
Al 1.784 -0.227 3.380
P 3.590 0.811 4.308
Al 2.595 1.855 6.115
Al 1.117 1.681 0.796
P 1.826 3.679 1.715
Al 2.845 2.928 3.612
P 2.869 4.126 5.593

Neighbours:
Al: 8 with 3 P
P: 8 with 3 Al

Isomer B (Å):
P 0.782 -1.519 2.741
Al 2.000 -2.120 0.835
Al 0.893 0.660 2.054
P -1.043 1.940 1.712
Al -0.651 -1.637 0.922
P -1.955 0.235 0.541
P 2.485 1.761 0.750
P 0.346 -3.249 -0.406
Al 2.832 -0.127 -0.500
Al 0.410 2.336 -0.093
Al -1.512 0.651 -1.675
P -0.372 2.621 -2.216
Al 0.625 -1.778 -2.136
P -1.026 -0.777 -3.407
P 2.544 -0.542 -2.738
Al 0.708 0.784 -3.130

Neighbours:
Al: 6 with 3 P, 2 with 2 P
P: 6 with 3 Al, 2 with 2 Al and 1 P

Isomer C (Å):
16
Al8P8
Al      0.626     -0.677     -0.402
P       1.949     -0.542      1.484
Al      2.009      1.744      1.012
P      -0.856      1.038     -1.088
Al      4.341      2.577      0.651
P       5.808      0.845      1.044
Al      4.026     -0.551      0.436
P       4.660      3.142     -1.606
Al      5.488      1.004     -1.253
P       4.783     -1.161     -1.697
P       0.694      2.576     -0.672
Al      0.304      0.225     -2.932
P       0.898     -1.940     -2.323
Al      2.552      2.316     -2.094
P       2.151      1.113     -4.018
Al      2.824     -0.757     -2.773

Neighbours:
Al: 6 with 3 P, 2 with 2 P
P: 6 with 3 Al, 2 with 2 Al and 1 P

* * *

**(CaO)4 clusters (machine-learned potential, ±0.5 kcal/mol)**

isomer: A, B, C, D, E, F
shape: round, long, long, flattened, flat, compact
neighbours per atom: 3.0, 2.5, 2.8, 2.5, 2.0, 2.8
relative energy (kcal/mol): 0, 55, 70, 72, 74, 77

Isomer A (Å):
Ca (1.72, 1.63, 4.59); O (2.49, 2.60, 2.82); Ca (0.83, 1.90, 1.63); O (0.02, 0.99, 3.42); O (0.64, 3.45, 5.03); Ca (1.47, 4.44, 3.29); O (-0.22, 3.71, 2.16); Ca (-1.08, 2.78, 3.91)

Neighbours:
Ca: 4 with 3 O
O: 4 with 3 Ca

Isomer B (Å):
O 1.085 -0.664 0.149
Ca -1.053 -0.399 0.485
Ca 1.543 1.410 0.922
Ca 2.936 -1.289 0.890
O 3.354 0.530 1.580
O -2.592 -0.422 1.941
O -0.584 1.637 1.349
Ca -2.168 1.374 2.685

Neighbours:
Ca: 2 with 3 O, 2 with 2 O
O: 2 with 3 Ca, 2 with 2 Ca

Isomer C (Å):
Ca 0.913 -2.983 0.993
O 1.181 -0.939 0.683
Ca -1.746 2.212 -0.626
O -1.015 1.428 1.102
O -0.400 0.934 -1.459
Ca 1.005 1.099 0.250
Ca -1.044 -0.824 0.122
O -1.014 -2.903 0.513

Neighbours:
Ca: 2 with 2 O, 1 with 3 O, 1 with 4 O
O: 3 with 3 Ca, 1 with 2 Ca

* * *

**(GeO2)4 clusters (from a machine-learned potential, ±0.05 eV)**

isomer  shape      neighbours per atom  relative energy (eV)
A       long       2.3                  0.0
B       flattened  2.2                  0.8
C       long       2.3                  1.1
D       long       2.3                  1.3
E       long       2.3                  1.4
F       long       2.3                  1.4
G       compact    2.3                  1.6
H       long       2.3                  1.8

Isomer A (Å):
atom,x,y,z
O,0.291,-0.547,-0.861
Ge,-1.138,0.363,-0.328
O,-0.993,1.636,0.904
O,-1.458,0.777,-2.025
O,0.683,-0.449,-3.988
Ge,-0.022,-0.135,-2.570
O,-1.897,0.436,3.598
Ge,-2.235,0.854,1.905
O,-2.385,-0.415,0.670
O,-3.660,1.760,2.455
O,-4.015,1.662,5.586
Ge,-3.326,1.347,4.161

Neighbours:
Ge: 2 with 4 O, 2 with 3 O
O: 6 with 2 Ge, 2 with 1 Ge

Isomer B (Å):
atom,x,y,z
O,2.247,-0.885,2.398
O,-0.080,2.630,0.047
O,0.142,0.960,2.466
O,1.067,-0.085,-0.014
O,3.303,-2.079,-0.145
O,1.340,0.114,5.081
O,-1.740,0.785,0.203
O,-2.846,3.332,-1.289
Ge,2.300,-1.109,0.669
Ge,-0.062,0.996,0.742
Ge,-1.768,2.427,-0.501
Ge,1.251,0.066,3.469

Neighbours:
Ge: 3 with 3 O, 1 with 4 O
O: 5 with 2 Ge, 3 with 1 Ge

Isomer C (Å):
atom,x,y,z
Ge,-0.773,-0.400,-0.635
O,1.582,-2.392,-9.335
O,0.670,-0.107,-1.722
O,-1.375,-1.491,-1.975
Ge,0.804,-1.903,-5.286
O,2.391,-3.689,-8.693
O,0.150,-2.957,-6.570
O,2.213,-1.584,-6.334
O,1.016,-2.508,-3.639
O,-0.162,-0.564,-4.655
Ge,0.035,-1.163,-2.981
Ge,1.545,-2.619,-7.607

Neighbours:
Ge: 3 with 4 O, 1 with 2 O
O: 6 with 2 Ge, 2 with 1 Ge

* * *

**(NaI)6 clusters (±0.5 kcal/mol)**

| isomer | shape | neighbours per atom | relative energy (kcal/mol) |
| --- | --- | --- | --- |
| A | compact | 3.3 | 0 |
| B | compact | 3.0 | 3 |
| C | compact | 3.3 | 13 |
| D | long | 3.0 | 15 |

Isomer A (Å):
I (0.79, 3.38, 2.39); I (0.62, -1.02, 4.06); Na (-1.21, 2.31, 0.32); Na (-0.78, 1.62, 4.23); Na (-1.79, -0.74, -2.18); I (0.59, -0.20, -0.45); I (-3.16, 1.06, 2.50); Na (-1.36, -1.45, 1.73); Na (-4.58, 0.17, 0.01); I (-3.19, 1.89, -1.99); Na (2.02, 0.68, 2.04); I (-3.35, -2.53, -0.35)

Neighbours:
I: 4 with 3 Na, 2 with 4 Na
Na: 4 with 3 I, 2 with 4 I

Isomer B (Å):
atom,x,y,z
Na,2.744,0.005,0.230
I,1.524,2.698,-0.166
Na,-1.413,2.374,0.240
I,-3.155,-0.014,-0.143
Na,-1.391,-2.384,0.242
I,1.545,-2.699,-0.174
I,3.116,0.000,3.247
Na,1.357,2.381,2.853
I,-1.580,2.693,3.261
Na,-2.762,-0.014,2.879
I,-1.555,-2.711,3.265
Na,1.382,-2.396,2.845

Neighbours:
I: 6 with 3 Na
Na: 6 with 3 I

Isomer C (Å):
12
Na6I6
Na     -2.764     -2.805     -2.644
I      -2.402     -4.281     -0.125
I      -0.163      2.824     -2.330
I       0.098     -1.878     -3.529
Na     -2.904     -1.442      1.046
Na      1.377      0.385     -1.760
Na      0.250     -3.131     -0.651
Na     -1.815      1.762      0.091
I       0.394     -0.599      0.834
I      -3.781     -0.152     -1.888
Na     -1.659      0.718     -3.728
I      -3.445      1.075      2.405

Neighbours:
I: 3 with 4 Na, 2 with 3 Na, 1 with 2 Na
Na: 4 with 3 I, 2 with 4 I

* * *

**(ZnO)4 clusters (machine-learned potential, ±0.05 eV)**

| isomer | shape | neighbours per atom | relative energy (eV) |
| --- | --- | --- | --- |
| A | flat | 2.0 | 0.0 |
| B | round | 3.0 | 2.0 |
| C | long | 1.8 | 3.5 |
| D | flattened | 2.0 | 3.7 |
| E | flattened | 1.8 | 3.9 |
| F | round | 2.2 | 4.1 |

Isomer A (Å):
8
Zn4O4
Zn     -1.430      0.527      2.774
O      -0.179     -0.639      3.250
Zn     -1.507      2.111      0.456
O      -0.317      2.171     -0.860
Zn      1.014     -0.574      1.937
O       1.923     -0.207      0.457
Zn      0.938      1.009     -0.381
O      -2.412      1.749      1.940

Neighbours:
O: 4 with 2 Zn
Zn: 4 with 2 O

Isomer B (Å):
Zn 0.036 0.051 0.047
O -0.084 -0.072 2.006
O -0.079 2.009 -0.089
Zn 0.062 1.884 1.868
O 1.992 -0.096 -0.094
Zn 1.875 0.042 1.864
Zn 1.878 1.863 0.030
O 2.021 1.999 1.987

Neighbours:
O: 4 with 3 Zn
Zn: 4 with 3 O

Isomer C (Å):
Zn 0.598 2.440 -0.456
Zn -4.109 -1.608 -1.747
O 5.217 3.407 0.787
O -2.687 -0.608 -2.181
Zn -1.791 0.496 -1.163
O -0.901 1.606 -0.142
Zn 3.608 3.352 0.035
O 2.062 3.352 -0.756

Neighbours:
O: 3 with 2 Zn, 1 with 1 Zn
Zn: 3 with 2 O, 1 with 1 O

* * *

**Li3N clusters by size (errors not measured)**

| units | shape | neighbours per atom | binding energy per unit, from single units (eV) |
| --- | --- | --- | --- |
| 2 | compact | 2.8 | 1.37 |
| 3 | long | 2.8 | 2.03 |
| 4 | round | 2.9 | 2.52 |